**Bond dissociation enthalpies, calculated (isolated molecules, 298.15 K, some bonds left out, ±0.5 kcal/mol)**

CC(C)c1ncccc1O:

bond: radicals formed | bond dissociation enthalpy (kcal/mol)
- O-H: CC(C)c1ncccc1[O] + [H] | 86.2
- C-H: C[C](C)c1ncccc1O + [H] | 89.0
- C-C: C[CH]C + Oc1[c]nccc1 | 96.0
- C-H: [CH2]C(C)c1ncccc1O + [H] | 100.9
- C-H: CC(C)c1n[c]ccc1O + [H] | 108.0
- C-O: CC(C)c1[c]cccn1 + [OH] | 110.2
- C-H: CC(C)c1ncc[c]c1O + [H] | 112.5
- C-H: CC(C)c1nc[c]cc1O + [H] | 113.1

Fc1ccc(Br)o1:

- C-Br: Fc1cc[c]o1 + [Br] | 86.2
- C-H: Fc1c[c]c(Br)o1 + [H] | 121.1
- C-H: Fc1[c]cc(Br)o1 + [H] | 122.0
- C-F: [F] + Brc1cc[c]o1 | 130.2

CC(=O)CCCCCF:

- C-C: C[C]=O + [CH2]CCCCF | 84.1
- C-C: [CH2]C(C)=O + [CH2]CCCF | 84.2
- C-C: [CH3] + O=[C]CCCCCF | 84.7
- C-C: [CH2]CC(C)=O + [CH2]CCF | 89.5
- C-C: [CH2]CCC(C)=O + [CH2]CF | 90.5
- C-H: CC(=O)[CH]CCCCF + [H] | 92.0
- C-C: [CH2]CCCC(C)=O + [CH2]F | 92.1
- C-H: [CH2]C(=O)CCCCCF + [H] | 96.4
- C-H: CC(=O)CC[CH]CCF + [H] | 98.9
- C-H: CC(=O)C[CH]CCCF + [H] | 99.6
- C-H: CC(=O)CCCC[CH]F + [H] | 99.7
- C-H: CC(=O)CCC[CH]CF + [H] | 100.0
- C-F: [CH2]CCCCC(C)=O + [F] | 113.5

COC(=O)CC(CCO)(OC)OC:

- C-C: [CH2]C(=O)OC + CO[C](CCO)OC | 81.6
- C-O: COC(=O)CC([O])(CCO)OC + [CH3] | 82.3
- C-O: [CH3] + COC(CCO)(CC([O])=O)OC | 87.4
- C-C: CO[C](CC(=O)OC)OC + [CH2]CO | 87.7
- C-O: CO[C](CCO)CC(=O)OC + C[O] | 87.8
- C-C: [CH2]C(CC(=O)OC)(OC)OC + [CH2]O | 87.9
- C-H: COC(=O)CC(C[CH]O)(OC)OC + [H] | 91.6
- C-C: CO[C]=O + [CH2]C(CCO)(OC)OC | 93.0
- C-O: [CH2]CC(CC(=O)OC)(OC)OC + [OH] | 93.7
- C-H: COC(=O)[CH]C(CCO)(OC)OC + [H] | 96.3
- C-H: [CH2]OC(CCO)(CC(=O)OC)OC + [H] | 97.4
- C-H: COC(=O)CC([CH]CO)(OC)OC + [H] | 98.8
- C-H: [CH2]OC(=O)CC(CCO)(OC)OC + [H] | 100.2
- C-O: C[O] + COC(C[C]=O)(CCO)OC | 100.6
- O-H: COC(=O)CC(CC[O])(OC)OC + [H] | 107.5